# Conformers, computed (isolated molecules, atoms numbered as in the SMILES, hydrogens last, ±0.4 kJ/mol)

## CCO[C@]1(SC)O[C@@H](/C=N/O)C[C@H]1[N+](=O)[O-]

conformer: shape | relative energy (kJ/mol)
- 1: C1-C2-O3-C4 -175°; C2-O3-C4-S5 65°; O3-C4-S5-C6 49°; O7-C8-C9-N10 -123°; C9-N10-O11-H27 -178° | 0.0
- 2: C1-C2-O3-C4 95°; C2-O3-C4-S5 62°; O3-C4-S5-C6 49°; O7-C8-C9-N10 -124°; C9-N10-O11-H27 -179° | 4.1
- 3: C1-C2-O3-C4 -171°; C2-O3-C4-S5 74°; O3-C4-S5-C6 -163°; O7-C8-C9-N10 -121°; C9-N10-O11-H27 -179° | 5.8
- 4: C1-C2-O3-C4 -177°; C2-O3-C4-S5 72°; O3-C4-S5-C6 -151°; O7-C8-C9-N10 -122°; C9-N10-O11-H27 -179° | 6.3

## CCO[C@]1([N+](=O)[O-])C[C@@H](SC)CN1

- 1: C1-C2-O3-C4 177°; C2-O3-C4-N5 -71°; O3-C4-N5-O6 109°; C8-C9-S10-C11 56° | 0.0
- 2: C1-C2-O3-C4 -180°; C2-O3-C4-N5 -69°; O3-C4-N5-O6 117°; C8-C9-S10-C11 -175° | 0.2
- 3: C1-C2-O3-C4 168°; C2-O3-C4-N5 65°; O3-C4-N5-O6 -90°; C8-C9-S10-C11 58° | 3.2
- 4: C1-C2-O3-C4 167°; C2-O3-C4-N5 63°; O3-C4-N5-O6 85°; C8-C9-S10-C11 -176° | 6.1
- 5: C1-C2-O3-C4 170°; C2-O3-C4-N5 64°; O3-C4-N5-O6 -92°; C8-C9-S10-C11 -70° | 6.7

## CCO[C@]1([N+](=O)[O-])CC[C@H](OC(F)(F)F)C1

- 1: C1-C2-O3-C4 -167°; C2-O3-C4-N5 73°; O3-C4-N5-O6 10°; C9-C10-O11-C12 153°; C10-O11-C12-F13 177° | 0.0
- 2: C1-C2-O3-C4 176°; C2-O3-C4-N5 -69°; O3-C4-N5-O6 153°; C9-C10-O11-C12 157°; C10-O11-C12-F13 56° | 1.2
- 3: C1-C2-O3-C4 169°; C2-O3-C4-N5 -72°; O3-C4-N5-O6 170°; C9-C10-O11-C12 92°; C10-O11-C12-F13 -58° | 1.3
- 4: C1-C2-O3-C4 -123°; C2-O3-C4-N5 -69°; O3-C4-N5-O6 -2°; C9-C10-O11-C12 100°; C10-O11-C12-F13 -177° | 4.7

## CCO[C@]1([N+](=O)[O-])CC[C@@H](OC(F)(F)F)C1

- 1: C1-C2-O3-C4 -169°; C2-O3-C4-N5 70°; O3-C4-N5-O6 -167°; C9-C10-O11-C12 -153°; C10-O11-C12-F13 -176° | 0.0
- 2: C1-C2-O3-C4 -161°; C2-O3-C4-N5 72°; O3-C4-N5-O6 -170°; C9-C10-O11-C12 -94°; C10-O11-C12-F13 -63° | 0.1
- 3: C1-C2-O3-C4 -174°; C2-O3-C4-N5 65°; O3-C4-N5-O6 -126°; C9-C10-O11-C12 -150°; C10-O11-C12-F13 -56° | 5.3

## CCO[C@]1([N+](=O)[O-])CNC[C@H](CCc2nccc3c2SCC3)C1

- 1: C1-C2-O3-C4 -168°; C2-O3-C4-N5 65°; O3-C4-N5-O6 -122°; C10-C11-C12-C13 61°; C11-C12-C13-C14 55°; O3 on C4 equatorial; N5 on C4 axial; C12 on C11 equatorial | 0.0
- 2: C1-C2-O3-C4 173°; C2-O3-C4-N5 -79°; O3-C4-N5-O6 81°; C10-C11-C12-C13 61°; C11-C12-C13-C14 52°; O3 on C4 equatorial; N5 on C4 axial; C12 on C11 equatorial | 0.8
- 3: C1-C2-O3-C4 -167°; C2-O3-C4-N5 65°; O3-C4-N5-O6 54°; C10-C11-C12-C13 175°; C11-C12-C13-C14 -174°; O3 on C4 equatorial; N5 on C4 axial; C12 on C11 equatorial | 4.5
- 4: C1-C2-O3-C4 165°; C2-O3-C4-N5 -74°; O3-C4-N5-O6 172°; C10-C11-C12-C13 177°; C11-C12-C13-C14 79°; O3 on C4 equatorial; N5 on C4 axial; C12 on C11 equatorial | 7.6
- 5: C1-C2-O3-C4 109°; C2-O3-C4-N5 62°; O3-C4-N5-O6 58°; C10-C11-C12-C13 63°; C11-C12-C13-C14 176°; O3 on C4 equatorial; N5 on C4 axial; C12 on C11 equatorial | 11.2

## CCO[C@]1([N+](=O)[O-])Cc2nscc2SC[C@H]1NC(=O)c1ccoc1

- 1: C1-C2-O3-C4 169°; C2-O3-C4-N5 162°; O3-C4-N5-O6 -60°; C15-C16-N17-C18 -129°; C16-N17-C18-O19 9°; hydrogen bond N17-H···O7 2.24 Å | 0.0
- 2: C1-C2-O3-C4 171°; C2-O3-C4-N5 162°; O3-C4-N5-O6 -61°; C15-C16-N17-C18 -132°; C16-N17-C18-O19 12°; hydrogen bond N17-H···O7 2.23 Å | 1.8
- 3: C1-C2-O3-C4 -172°; C2-O3-C4-N5 86°; O3-C4-N5-O6 117°; C15-C16-N17-C18 -116°; C16-N17-C18-O19 4°; hydrogen bond N17-H···O6 2.24 Å | 1.9
- 4: C1-C2-O3-C4 172°; C2-O3-C4-N5 55°; O3-C4-N5-O6 -85°; C15-C16-N17-C18 -125°; C16-N17-C18-O19 10°; hydrogen bond N17-H···O7 2.15 Å | 3.5
- 5: C1-C2-O3-C4 -154°; C2-O3-C4-N5 68°; O3-C4-N5-O6 11°; C15-C16-N17-C18 46°; C16-N17-C18-O19 -11° | 10.3